**Effects of one substituent (calculated, gas phase, 298.15 K, ±0.02 eV)**

Bond dissociation enthalpy

substituent	molecule	product	bond dissociation enthalpy (eV)
2-oxopropyl	CC(=O)CCC(N)CCl	CC(=O)CC[CH]CCl + [NH2]	3.680
isopropyl	CC(C)CC(N)CCl	CC(C)C[CH]CCl + [NH2]	3.714
methyl	CCC(N)CCl	CC[CH]CCl + [NH2]	3.716
H	CC(N)CCl	C[CH]CCl + [NH2]	3.717
cyclobutyl	NC(CCl)CC1CCC1	[NH2] + ClC[CH]CC1CCC1	3.721
ethyl	CCCC(N)CCl	CCC[CH]CCl + [NH2]	3.727
aminomethyl	NCCC(N)CCl	NCC[CH]CCl + [NH2]	3.729
phenyl	NC(CCl)Cc1ccccc1	[NH2] + ClC[CH]Cc1ccccc1	3.748
vinyl	C=CCC(N)CCl	C=CC[CH]CCl + [NH2]	3.755
methoxy	COCC(N)CCl	COC[CH]CCl + [NH2]	3.768
nitro	NC(CCl)C[N+](=O)[O-]	[NH2] + O=[N+]([O-])C[CH]CCl	3.770
carbamoyl	NC(=O)CC(N)CCl	NC(=O)C[CH]CCl + [NH2]	3.774
hydroxymethyl	NC(CCl)CCO	[NH2] + OCC[CH]CCl	3.785

Proton affinity

substituent	molecule	product	proton affinity (eV)
cyano	N#CCNC(=O)C(N)C#N	N#CCNC(=O)C([NH3+])C#N	8.690
fluoro	N#CCNC(=O)C(N)F	N#CCNC(=O)C([NH3+])F	8.750
chloro	N#CCNC(=O)C(N)Cl	N#CCNC(=O)C([NH3+])Cl	8.850
trifluoromethyl	N#CCNC(=O)C(N)C(F)(F)F	N#CCNC(=O)C([NH3+])C(F)(F)F	8.874
hydroxy	N#CCNC(=O)C(N)O	N#CCNC(=O)C([NH3+])O	8.973
carboxy	N#CCNC(=O)C(N)C(=O)O	N#CCNC(=O)C([NH3+])C(=O)O	9.131
carbamoyl	N#CCNC(=O)C(N)C(N)=O	N#CCNC(=O)C([NH3+])C(N)=O	9.163
methoxy	COC(N)C(=O)NCC#N	COC([NH3+])C(=O)NCC#N	9.243
ethynyl	C#CC(N)C(=O)NCC#N	C#CC([NH3+])C(=O)NCC#N	9.265
acetamido	CC(=O)NC(N)C(=O)NCC#N	CC(=O)NC([NH3+])C(=O)NCC#N	9.272
methylthio	CSC(N)C(=O)NCC#N	CSC([NH3+])C(=O)NCC#N	9.319
methyl	CC(N)C(=O)NCC#N	CC([NH3+])C(=O)NCC#N	9.319
hydroxymethyl	N#CCNC(=O)C(N)CO	N#CCNC(=O)C([NH3+])CO	9.360
vinyl	C=CC(N)C(=O)NCC#N	C=CC([NH3+])C(=O)NCC#N	9.384
ethyl	CCC(N)C(=O)NCC#N	CCC([NH3+])C(=O)NCC#N	9.393
methoxycarbonyl	COC(=O)C(N)C(=O)NCC#N	COC(=O)C([NH3+])C(=O)NCC#N	9.444
isopropyl	CC(C)C(N)C(=O)NCC#N	CC(C)C([NH3+])C(=O)NCC#N	9.473
cyclopropyl	N#CCNC(=O)C(N)C1CC1	N#CCNC(=O)C([NH3+])C1CC1	9.479
benzyl	N#CCNC(=O)C(N)Cc1ccccc1	N#CCNC(=O)C([NH3+])Cc1ccccc1	9.480
phenyl	N#CCNC(=O)C(N)c1ccccc1	N#CCNC(=O)C([NH3+])c1ccccc1	9.572